# Electron affinities of radicals (computed, gas phase, 298.15 K, ±2 kJ/mol)

radical	anion	electron affinity (kJ/mol)
[CH2]C(=O)Nc1cccc(C(=O)NCSC)c1	[CH2-]C(=O)Nc1cccc(C(=O)NCSC)c1	217
CSCNC(=O)c1cccc(C[O])c1	CSCNC(=O)c1cccc(C[O-])c1	245
[CH2]S(=O)(=O)c1cccc(C(=O)NCSC)c1	[CH2-]S(=O)(=O)c1cccc(C(=O)NCSC)c1	256
CSCNC(=O)c1cccc([O])c1	CSCNC(=O)c1cccc([O-])c1	261
CSCNC(=O)c1cccc([S])c1	CSCNC(=O)c1cccc([S-])c1	264
CSC[N]C(=O)c1cccc(N(C)C)c1	CSC[N-]C(=O)c1cccc(N(C)C)c1	295
CSCNC(=O)c1cccc([N]C(C)=O)c1	CSCNC(=O)c1cccc([N-]C(C)=O)c1	295
CSC[N]C(=O)c1cccc(O)c1	CSC[N-]C(=O)c1cccc(O)c1	310
CSC[N]C(=O)c1cccc(CO)c1	CSC[N-]C(=O)c1cccc(CO)c1	314
CSC[N]C(=O)c1cccc(S)c1	CSC[N-]C(=O)c1cccc(S)c1	316
CSC[N]C(=O)c1cccc(NC(C)=O)c1	CSC[N-]C(=O)c1cccc(NC(C)=O)c1	317
CSC[N]C(=O)c1cccc(S(C)(=O)=O)c1	CSC[N-]C(=O)c1cccc(S(C)(=O)=O)c1	339